# Calculated enthalpies of homolysis of O=S(=O)(CO)NCCl (gas phase, 298.15 K, from a machine-learned potential, ±0.02 eV)

| bond | radicals formed | enthalpy of homolysis (eV) |
| --- | --- | --- |
| C-S | O=[S](=O)NCCl + [CH2]O | 3.127 |
| C-O | [CH2]S(=O)(=O)NCCl + [OH] (hydroxyl radical) | 4.164 |
| N-S | O=[S](=O)CO + [NH]CCl | 3.238 |
| C-N | [NH]S(=O)(=O)CO + [CH2]Cl | 3.897 |
| C-Cl | [CH2]NS(=O)(=O)CO + [Cl] (chlorine atom) | 3.495 |
| C-H | O=S(=O)([CH]O)NCCl + [H] (hydrogen atom) | 4.096 |
| O-H | [O]CS(=O)(=O)NCCl + [H] (hydrogen atom) | 4.814 |
| N-H | O=S(=O)(CO)[N]CCl + [H] (hydrogen atom) | 4.623 |
| C-H | O=S(=O)(CO)N[CH]Cl + [H] (hydrogen atom) | 4.197 |